# Reaction enthalpies from bond strengths (computed, gas phase, 298.15 K, bond dissociation enthalpies in kJ/mol, machine-learned potential, ±2 kJ/mol)

COC1CN(C(N)=O)CCO1 + OO → NC(=O)N1CCOC(O)C1 + COO: ΔH -19.5 kJ/mol
  broken: C-O in COC1CN(C(N)=O)CCO1 377.7, O-O in OO 209.5
  formed: C-O in NC(=O)N1CCOC(O)C1 422.4, O-O in COO 184.3

COC1CN(C2CC2)CCO1 + OO → OC1CN(C2CC2)CCO1 + COO: ΔH -17.3 kJ/mol
  broken: C-O in COC1CN(C2CC2)CCO1 377.7, O-O in OO 209.5
  formed: C-O in OC1CN(C2CC2)CCO1 420.2, O-O in COO 184.3